## Computed reaction enthalpies from bond strengths (gas phase, 298.15 K, bond dissociation enthalpies in kcal/mol, ±0.5 kcal/mol)

C#CCC(=O)CC(=O)CC=C + C -> C#CC + C=CCC(=O)CC(C)=O
Broken: C-C in C#CCC(=O)CC(=O)CC=C 118.5, C-H in C 104.7
Formed: C-C in C#CC 126.2, C-H in C=CCC(=O)CC(C)=O 96.3
ΔH = 223.2 - 222.5 = 0.7 kcal/mol

CC(=O)OCC=CC(=O)CCc1ccccc1 + Br -> BrCc1ccccc1 + CC(=O)C=CCOC(C)=O
Broken: C-C in CC(=O)OCC=CC(=O)CCc1ccccc1 73.5, Br-H in Br 87.2
Formed: C-Br in BrCc1ccccc1 58.5, C-H in CC(=O)C=CCOC(C)=O 96.5
ΔH = 160.7 - 155.0 = 5.7 kcal/mol

N#CC(O)CO + C -> CC(O)C#N + CO
Broken: C-C in N#CC(O)CO 76.8, C-H in C 104.7
Formed: C-C in CC(O)C#N 79.0, C-H in CO 96.0
ΔH = 181.5 - 175.0 = 6.5 kcal/mol